Deprotonation enthalpies (computed, gas phase, 298.15 K, machine-learned potential, ±2 kJ/mol):

**C=CC(CN)C(=O)NCOC(C)=O**

ion formed: atom; deprotonation enthalpy (kJ/mol)
C=CC(CN)C(=O)[N-]COC(C)=O: N; 1458
C=C[C-](CN)C(=O)NCOC(C)=O: C; 1477
C=CC(CN)C(=O)NCOC([CH2-])=O: C; 1494

**O=C1C=CC=CC1c1ccncc1**

O=c1cccc[c-]1-c1ccncc1: C; 1319

**C#CCC(C)(C)CN**

[C-]#CCC(C)(C)CN: C; 1571
C#CCC(C)(C)C[NH-]: N; 1629